Isomers, calculated (isolated molecules, 298.15 K, ±1.2 kJ/mol)

C14H22O3

| isomer | ΔH relative to the lowest isomer listed (kJ/mol) |
| --- | --- |
| C1C[C@@H]2C[C@@H](O[C@@H]3OC[C@@H]4CCO[C@@H]43)C[C@@H]2C1 | 0.0 |
| C1C[C@@H]2CC(O[C@@H]3OC[C@@H]4CCO[C@@H]43)C[C@H]2C1 | 32.8 |
| C1C[C@@H]2C[C@@H](O[C@@H]3OC[C@H]4CCO[C@@H]43)C[C@@H]2C1 | 55.6 |
| C1C[C@@H]2CC(O[C@H]3OC[C@H]4CCO[C@@H]43)C[C@H]2C1 | 96.5 |

C13H19N7O2S

| isomer | ΔH relative to the lowest isomer listed (kJ/mol) |
| --- | --- |
| C[C@@H](N)N(c1cn[nH]n1)c1cccc2c1[C@@H](NN)C(O)(O)CS2 | 0.0 |
| C[C@@H](N)N(c1cn[nH]n1)c1cccc2c1[C@H](NN)C(O)(O)CS2 | 2.7 |

C17H21N3O3

| isomer | ΔH relative to the lowest isomer listed (kJ/mol) |
| --- | --- |
| CC(=O)c1nnc2c(c1OC(=O)[C@@H]1C[C@H]3CCN[C@H]3C1)CCC2 | 0.0 |
| CC(=O)c1nnc2c(c1OC(=O)[C@@H]1C[C@@H]3CCN[C@@H]3C1)CCC2 | 2.8 |
| CC(=O)c1nnc2c(c1OC(=O)[C@@H]1C[C@@H]3CCN[C@H]3C1)CCC2 | 38.4 |
| CC(=O)c1nnc2c(c1OC(=O)[C@@H]1C[C@H]3CCN[C@@H]3C1)CCC2 | 40.7 |

C5H7FO

| isomer | ΔH relative to the lowest isomer listed (kJ/mol) |
| --- | --- |
| O=C/C=C/CCF | 0.0 |
| O=C/C=C\CCF | 11.6 |

C6H10ClF

| isomer | ΔH relative to the lowest isomer listed (kJ/mol) |
| --- | --- |
| FC[C@@H]1CC[C@H]1CCl | 0.0 |
| FC[C@@H]1CC[C@@H]1CCl | 4.0 |

C19H20N2

| isomer | ΔH relative to the lowest isomer listed (kJ/mol) |
| --- | --- |
| C#C[C@@H]1[C@H]2CCC[C@H](N(C)c3cnc4ccccc4c3)[C@@H]12 | 0.0 |
| C#C[C@@H]1[C@H]2CCC[C@@H](N(C)c3cnc4ccccc4c3)[C@@H]12 | 4.0 |
| C#C[C@@H]1[C@@H]2CCC[C@@H](N(C)c3cnc4ccccc4c3)[C@@H]12 | 112.5 |
| C#C[C@@H]1[C@@H]2CCC[C@H](N(C)c3cnc4ccccc4c3)[C@@H]12 | 119.2 |

C11H14O3S

| isomer | ΔH relative to the lowest isomer listed (kJ/mol) |
| --- | --- |
| COc1ccc(/C=C\OC[S@@](C)=O)cc1 | 0.0 |
| COc1ccc(/C=C/OC[S@@](C)=O)cc1 | 2.5 |

C16H15N3O2S

| isomer | ΔH relative to the lowest isomer listed (kJ/mol) |
| --- | --- |
| C#Cc1ccc(/C=C/c2ccc(S(N)(=O)=O)nc2N)cc1C | 0.0 |
| C#Cc1ccc(/C=C\c2ccc(S(N)(=O)=O)nc2N)cc1C | 7.4 |